Electron affinities of radicals (calculated, gas phase, 298.15 K, from a machine-learned potential, ±0.5 kcal/mol)

{"radical": "[O]C1CCCC1C(F)F", "anion": "[O-]C1CCCC1C(F)F", "electron_affinity_kcal_per_mol": 55.5}